Conformers, computed (gas phase, atoms numbered as in the SMILES, hydrogens last, from a machine-learned potential, ±0.4 kJ/mol)

**O=C(c1cccc2ncsc12)[C@@H](C(F)F)N1CCC[C@@H]1F**

conformer: shape | relative energy (kJ/mol)
1: O1-C2-C3-C4 174°; O1-C2-C12-C13 -10°; C2-C12-C13-F14 84°; C2-C12-N16-C17 -53° | 0.00
2: O1-C2-C3-C4 21°; O1-C2-C12-C13 -32°; C2-C12-C13-F14 179°; C2-C12-N16-C17 161° | 0.08
3: O1-C2-C3-C4 -176°; O1-C2-C12-C13 -91°; C2-C12-C13-F14 59°; C2-C12-N16-C17 -176° | 0.73
4: O1-C2-C3-C4 178°; O1-C2-C12-C13 -13°; C2-C12-C13-F14 83°; C2-C12-N16-C17 165° | 1.62
5: O1-C2-C3-C4 40°; O1-C2-C12-C13 -118°; C2-C12-C13-F14 46°; C2-C12-N16-C17 -70° | 8.99

**O=C(c1cccc2ncsc12)[C@@H](C(F)F)N1CCC[C@H]1F**

1: O1-C2-C3-C4 -179°; O1-C2-C12-C13 -19°; C2-C12-C13-F14 178°; C2-C12-N16-C17 151° | 0.00
2: O1-C2-C3-C4 -178°; O1-C2-C12-C13 -23°; C2-C12-C13-F14 180°; C2-C12-N16-C17 158° | 2.03
3: O1-C2-C3-C4 -178°; O1-C2-C12-C13 100°; C2-C12-C13-F14 73°; C2-C12-N16-C17 61° | 11.46
4: O1-C2-C3-C4 35°; O1-C2-C12-C13 -111°; C2-C12-C13-F14 43°; C2-C12-N16-C17 73° | 21.28

**OCC/C=C\Cc1ccncc1**

1: H13-O1-C2-C3 -58°; O1-C2-C3-C4 63°; C2-C3-C4-C5 -102°; C4-C5-C6-C7 123°; C5-C6-C7-C8 81° | 0.00
2: H13-O1-C2-C3 179°; O1-C2-C3-C4 -67°; C2-C3-C4-C5 117°; C4-C5-C6-C7 -119°; C5-C6-C7-C8 -120° | 5.48
3: H13-O1-C2-C3 -57°; O1-C2-C3-C4 62°; C2-C3-C4-C5 -103°; C4-C5-C6-C7 -80°; C5-C6-C7-C8 -45° | 7.17
4: H13-O1-C2-C3 -178°; O1-C2-C3-C4 180°; C2-C3-C4-C5 109°; C4-C5-C6-C7 -98°; C5-C6-C7-C8 -83° | 9.84
5: H13-O1-C2-C3 180°; O1-C2-C3-C4 -180°; C2-C3-C4-C5 -105°; C4-C5-C6-C7 91°; C5-C6-C7-C8 -103° | 9.90